Conformers (calculated, isolated molecules, atoms numbered as in the SMILES, hydrogens last, from a machine-learned potential, ±0.4 kJ/mol):

CC#C[C@H](Cl)CCCc1ccccc1

conformer: shape | energy above the lowest (kJ/mol)
1: C3-C4-C6-C7 58°; C4-C6-C7-C8 -179°; C6-C7-C8-C9 63°; C7-C8-C9-C10 -107° | 0.0
2: C3-C4-C6-C7 179°; C4-C6-C7-C8 56°; C6-C7-C8-C9 56°; C7-C8-C9-C10 63° | 0.1
3: C3-C4-C6-C7 -57°; C4-C6-C7-C8 -60°; C6-C7-C8-C9 -56°; C7-C8-C9-C10 -64° | 0.4
4: C3-C4-C6-C7 -175°; C4-C6-C7-C8 178°; C6-C7-C8-C9 -64°; C7-C8-C9-C10 105° | 0.5
5: C3-C4-C6-C7 59°; C4-C6-C7-C8 -176°; C6-C7-C8-C9 -61°; C7-C8-C9-C10 -69° | 0.9

CC#C[C@H](Cl)CCOC(C)=O

1: C3-C4-C6-C7 -61°; C4-C6-C7-O8 -62°; C6-C7-O8-C9 -180°; C7-O8-C9-C10 -180° | 0.0
2: C3-C4-C6-C7 -59°; C4-C6-C7-O8 -62°; C6-C7-O8-C9 178°; C7-O8-C9-C10 179° | 0.0
3: C3-C4-C6-C7 -176°; C4-C6-C7-O8 60°; C6-C7-O8-C9 178°; C7-O8-C9-C10 179° | 0.2
4: C3-C4-C6-C7 -63°; C4-C6-C7-O8 -61°; C6-C7-O8-C9 -83°; C7-O8-C9-C10 179° | 1.2
5: C3-C4-C6-C7 -61°; C4-C6-C7-O8 -178°; C6-C7-O8-C9 81°; C7-O8-C9-C10 -179° | 4.3

CC#C[C@H](Cl)CCc1ccc(C#N)cc1

1: C3-C4-C6-C7 -177°; C4-C6-C7-C8 59°; C6-C7-C8-C9 75° | 0.0
2: C3-C4-C6-C7 -177°; C4-C6-C7-C8 58°; C6-C7-C8-C9 -104° | 0.1
3: C3-C4-C6-C7 -60°; C4-C6-C7-C8 -60°; C6-C7-C8-C9 -76° | 1.0
4: C3-C4-C6-C7 69°; C4-C6-C7-C8 -61°; C6-C7-C8-C9 108° | 2.0
5: C3-C4-C6-C7 58°; C4-C6-C7-C8 -178°; C6-C7-C8-C9 91° | 2.5

CC#CCC[C@H](Cl)Br

1: C3-C4-C5-C6 -59°; C4-C5-C6-Cl7 -64° | 0.0
2: C3-C4-C5-C6 178°; C4-C5-C6-Cl7 61° | 4.4
3: C3-C4-C5-C6 -175°; C4-C5-C6-Cl7 -63° | 4.8
4: C3-C4-C5-C6 -88°; C4-C5-C6-Cl7 59° | 13.9
5: C3-C4-C5-C6 85°; C4-C5-C6-Cl7 -64° | 14.3

CC#CCC[C@H](Cl)C#CC

1: C3-C4-C5-C6 -60°; C4-C5-C6-Cl7 -63° | 0.0
2: C3-C4-C5-C6 63°; C4-C5-C6-Cl7 -174° | 0.6
3: C3-C4-C5-C6 178°; C4-C5-C6-Cl7 65° | 3.0
4: C3-C4-C5-C6 -176°; C4-C5-C6-Cl7 -62° | 4.2
5: C3-C4-C5-C6 79°; C4-C5-C6-Cl7 64° | 11.1

CC#CCC[C@H](Cl)C1CC1

1: C3-C4-C5-C6 -60°; C4-C5-C6-Cl7 -64°; C5-C6-C8-C9 -158° | 0.0
2: C3-C4-C5-C6 60°; C4-C5-C6-Cl7 -175°; C5-C6-C8-C9 -162° | 1.1
3: C3-C4-C5-C6 -175°; C4-C5-C6-Cl7 -62°; C5-C6-C8-C9 -157° | 3.9
4: C3-C4-C5-C6 -60°; C4-C5-C6-Cl7 -64°; C5-C6-C8-C9 81° | 4.6
5: C3-C4-C5-C6 177°; C4-C5-C6-Cl7 -175°; C5-C6-C8-C9 -163° | 6.6